# Computed geometry and vibrations (isolated molecules, Å, at the energy minimum)

## CN[C@H]1O[C@H](OC)[C@H]2[C@@H]1CCN2C(=O)CC1CCCCC1, C16H28N2O3

Frequencies (harmonic, cm-1): 17, 37, 40, 57, 72, 86, 87, 116, 136, 147, 168, 180, 189, 213, 226, 238, 266, 274, 292, 314, 337, 356, 388, 430, 441, 450, 481, 532, 533, 578, 604, 618, 645, 676, 725, 755, 791, 797, 805, 820, 859, 871, 896, 912, 925, 931, 936, 950, 960, 977, 993, 998, 1036, 1044, 1054, 1055, 1063, 1073, 1093, 1099, 1118, 1120, 1136, 1150, 1156, 1160, 1174, 1187, 1198, 1216, 1225, 1229, 1234, 1242, 1251, 1281, 1293, 1298, 1301, 1303, 1308, 1313, 1342, 1344, 1349, 1358, 1358, 1372, 1374, 1383, 1386, 1389, 1389, 1397, 1412, 1440, 1460, 1464, 1467, 1479, 1486, 1489, 1492, 1496, 1498, 1500, 1502, 1510, 1515, 1520, 1522, 1539, 1714, 2994, 2999, 3014, 3014, 3018, 3020, 3020, 3024, 3032, 3034, 3036, 3055, 3064, 3065, 3071, 3072, 3078, 3082, 3089, 3089, 3103, 3109, 3113, 3119, 3125, 3133, 3145, 3560
Zero-point energy: 275.6 kcal/mol
Entropy at 298.15 K (vibrations below 60 cm^-1 counted as 60): 622.6 J/(mol K)
Rotational constants (GHz): 0.825, 0.132, 0.127

49
C16H28N2O3
C -1.793 1.852 0.762
C 3.857 -1.554 0.044
O -0.027 -0.533 1.511
H -0.188 1.286 -1.998
N -0.838 -0.084 -0.536
O -2.852 2.677 0.349
H 2.926 -3.178 2.813
H 2.444 -0.984 1.552
H 4.194 -0.531 -0.141
H -3.890 0.419 -1.104
C 4.351 -3.686 1.284
N -4.308 2.910 -1.521
C -5.483 2.555 -0.732
H 0.787 3.828 0.731
C 4.823 -2.267 0.984
H 1.921 0.109 -0.695
H -2.271 2.899 -1.622
H -2.496 -0.189 0.730
H 4.370 -4.271 0.359
C -2.140 0.409 -2.401
H -0.069 3.231 2.169
C -0.174 3.497 1.115
C 2.438 -1.538 0.608
H 3.851 -2.066 -0.925
C 0.157 -0.479 0.304
C -2.910 0.883 -1.165
H -0.115 -0.416 -2.491
H 1.915 -3.513 -0.044
C -2.030 0.507 0.038
H 1.314 -1.445 -1.228
O -0.554 2.363 0.357
H 5.034 -4.173 1.981
C 1.972 -2.962 0.903
H -5.392 2.821 0.323
C 2.932 -3.683 1.843
H -5.673 1.486 -0.802
H -2.266 1.082 -3.248
H 4.887 -1.705 1.921
C -3.063 2.402 -1.054
H -0.905 4.300 1.015
H -4.247 3.914 -1.610
H -1.835 1.779 1.848
H 0.969 -2.937 1.328
H 5.826 -2.283 0.554
C -0.690 0.316 -1.930
C 1.483 -0.831 -0.340
H -6.345 3.066 -1.155
H -2.488 -0.579 -2.699
H 2.591 -4.705 2.017

## COC(=O)/C(=C(\C#CS)NO)c1cccc2ncnnc12, C13H10N4O3S

Frequencies (harmonic, cm-1): 20, 32, 41, 54, 65, 69, 97, 132, 138, 147, 157, 167, 181, 184, 240, 246, 265, 306, 316, 346, 358, 383, 392, 405, 420, 469, 486, 538, 560, 570, 589, 631, 678, 684, 749, 778, 786, 792, 810, 843, 864, 891, 939, 964, 970, 977, 995, 1005, 1016, 1042, 1074, 1110, 1135, 1152, 1185, 1201, 1223, 1267, 1279, 1303, 1323, 1374, 1395, 1405, 1438, 1464, 1477, 1486, 1495, 1508, 1515, 1555, 1618, 1637, 1645, 1772, 2237, 2677, 3063, 3145, 3176, 3182, 3198, 3207, 3215, 3551, 3818
Zero-point energy: 136.2 kcal/mol
Entropy at 298.15 K (vibrations below 60 cm^-1 counted as 60): 615.7 J/(mol K)
Rotational constants (GHz): 0.482, 0.175, 0.154

31
C13H10N4O3S
C -0.343 -0.556 -0.557
H 0.255 3.907 0.007
C -1.417 -1.322 -0.944
C 0.699 -0.347 -1.507
H -0.551 -2.086 -4.165
H -0.985 3.791 -1.274
H 0.285 -3.185 3.304
H -1.460 3.848 0.448
H -2.227 -1.484 -0.245
O -0.161 2.172 1.909
N 1.609 -0.671 -3.694
C 2.598 0.060 -3.240
H -0.057 1.972 5.682
C -0.083 -0.722 1.896
C -1.497 -1.885 -2.243
C -0.509 -1.677 -3.166
S 0.002 0.665 5.974
N 1.777 0.393 -1.131
N 0.221 -2.085 1.773
H 3.421 0.274 -3.907
C -0.032 0.135 4.381
C -0.716 3.501 -0.264
C -0.338 1.522 0.908
N 2.727 0.597 -1.994
C 0.613 -0.894 -2.803
O -0.435 -2.887 2.742
C -0.262 0.052 0.792
C -0.056 -0.232 3.227
H -0.050 -2.451 0.871
O -0.666 2.072 -0.278
H -2.362 -2.477 -2.503

## C=CCNCCN, C5H12N2

Frequencies (harmonic, cm-1): 45, 87, 111, 181, 230, 292, 332, 362, 444, 530, 663, 780, 843, 892, 914, 930, 941, 954, 1021, 1048, 1069, 1136, 1153, 1183, 1207, 1272, 1297, 1312, 1373, 1383, 1399, 1404, 1457, 1487, 1496, 1508, 1516, 1670, 1696, 2947, 2960, 3026, 3062, 3066, 3089, 3141, 3160, 3235, 3492, 3519, 3574
Zero-point energy: 108.5 kcal/mol
Entropy at 298.15 K (vibrations below 60 cm^-1 counted as 60): 380.1 J/(mol K)
Rotational constants (GHz): 5.089, 1.229, 1.154

19
C5H12N2
H 1.876 -2.367 0.571
N -0.392 -0.318 -0.866
H -2.185 0.051 0.241
H -2.054 0.815 -1.348
C -0.973 1.800 0.188
C -1.491 0.549 -0.451
H -0.268 2.373 -0.404
H -0.935 3.137 1.817
C -1.324 2.219 1.402
C 1.459 -1.782 -0.248
H -0.742 -1.004 -1.522
H 0.556 -0.262 0.975
H 1.137 -2.498 -1.009
N 2.516 -0.957 -0.819
H -2.016 1.651 2.011
C 0.243 -1.013 0.246
H -0.451 -1.695 0.760
H 2.093 -0.292 -1.455
H 2.951 -0.409 -0.088

## CO[C@]1(N)CCNC1, C5H12N2O

Frequencies (harmonic, cm-1): 70, 121, 196, 212, 271, 350, 392, 410, 439, 490, 627, 664, 799, 810, 825, 877, 939, 957, 974, 1043, 1055, 1068, 1100, 1133, 1169, 1183, 1219, 1244, 1286, 1306, 1317, 1336, 1362, 1383, 1476, 1486, 1489, 1495, 1504, 1517, 1520, 1659, 3006, 3055, 3057, 3062, 3065, 3108, 3121, 3126, 3137, 3507, 3514, 3603
Zero-point energy: 113.1 kcal/mol
Entropy at 298.15 K (vibrations below 60 cm^-1 counted as 60): 369.9 J/(mol K)
Rotational constants (GHz): 3.776, 1.552, 1.457

20
C5H12N2O
C -0.177 -2.011 1.477
H -0.981 1.349 -2.414
H 1.817 1.495 0.544
H 0.380 0.290 -2.754
N 0.752 1.710 -1.270
H 2.080 0.213 -0.653
H -0.451 -1.266 -1.257
C 1.339 0.888 -0.222
O 0.758 -1.104 0.938
C -0.168 0.792 -1.957
H -0.066 1.051 2.088
H -0.903 -2.337 0.728
H -1.471 0.457 1.477
H 0.386 -2.874 1.821
N -0.584 0.876 1.236
H -1.721 -0.163 -0.718
C -0.654 -0.251 -0.919
C 0.185 0.050 0.336
H 0.194 2.419 -0.810
H -0.715 -1.584 2.328

## CC(=O)C[C@@H]1CC[C@H](OC(F)(F)F)CC1, C10H15F3O2

Frequencies (harmonic, cm-1): 22, 36, 48, 68, 91, 111, 117, 179, 206, 216, 303, 309, 344, 351, 420, 448, 454, 472, 501, 507, 576, 614, 633, 658, 713, 788, 798, 829, 851, 877, 899, 931, 948, 967, 995, 1012, 1026, 1065, 1093, 1108, 1129, 1141, 1174, 1183, 1192, 1206, 1234, 1264, 1279, 1303, 1317, 1334, 1345, 1376, 1378, 1387, 1393, 1399, 1406, 1418, 1434, 1455, 1474, 1479, 1487, 1491, 1492, 1506, 1774, 3011, 3020, 3028, 3034, 3036, 3042, 3043, 3053, 3076, 3090, 3097, 3100, 3102, 3113, 3163
Zero-point energy: 154.5 kcal/mol
Entropy at 298.15 K (vibrations below 60 cm^-1 counted as 60): 514.6 J/(mol K)
Rotational constants (GHz): 1.486, 0.237, 0.237

30
C10H15F3O2
C -0.166 -0.332 -0.999
H -0.892 -0.943 2.807
H 0.980 2.107 -0.559
H -0.363 1.027 1.403
H -1.983 -2.393 1.109
C 0.323 0.176 1.402
C -0.922 -1.589 -0.583
H 1.107 0.398 2.128
C -1.491 -1.466 0.817
C -3.669 -0.716 1.329
H 2.343 1.604 0.405
H -0.242 -2.445 -0.590
C 3.082 2.401 -2.225
H -1.730 -1.807 -1.282
H -0.867 0.504 -1.067
O 2.796 0.041 -2.113
H 0.271 -0.479 -1.986
C -0.430 -1.078 1.830
C 0.929 0.019 0.008
H 1.647 -0.807 0.029
C 2.541 1.125 -1.634
H 0.268 -1.916 1.911
H 3.504 3.036 -1.447
C 1.676 1.277 -0.400
F -4.458 0.344 1.266
F -4.289 -1.731 0.708
F -3.560 -1.079 2.616
H 2.262 2.956 -2.683
O -2.499 -0.411 0.775
H 3.831 2.177 -2.977

## CC(=O)C[C@@H]1CC[C@@H](OC(F)(F)F)CC1, C10H15F3O2

Frequencies (harmonic, cm-1): 21, 36, 47, 63, 84, 104, 111, 180, 225, 235, 265, 282, 324, 362, 415, 440, 455, 470, 484, 494, 549, 617, 632, 664, 683, 795, 804, 825, 846, 888, 912, 918, 966, 981, 990, 1030, 1045, 1075, 1078, 1117, 1133, 1154, 1174, 1177, 1198, 1229, 1247, 1265, 1288, 1296, 1318, 1333, 1343, 1346, 1368, 1382, 1390, 1398, 1401, 1419, 1435, 1455, 1474, 1486, 1489, 1495, 1500, 1513, 1774, 3004, 3009, 3012, 3036, 3042, 3044, 3045, 3054, 3060, 3073, 3100, 3102, 3106, 3115, 3165
Zero-point energy: 154.3 kcal/mol
Entropy at 298.15 K (vibrations below 60 cm^-1 counted as 60): 518.1 J/(mol K)
Rotational constants (GHz): 1.885, 0.212, 0.205

30
C10H15F3O2
H 1.075 0.835 -1.347
H 1.067 -2.152 -0.687
C 3.810 -1.520 1.685
C 0.457 -0.678 1.562
F 3.920 -0.514 2.568
C 0.587 -0.145 -1.318
O 2.546 -1.837 1.421
F 4.417 -2.578 2.194
H 0.668 -0.397 2.594
H 2.306 0.147 0.859
H -3.864 2.271 -2.250
H 2.471 -1.213 -1.184
C -0.735 -0.023 -0.564
F 4.492 -1.131 0.596
H -1.240 -0.993 -0.585
H -1.252 2.008 -1.115
C -0.469 0.335 0.897
C 1.754 -0.793 0.793
C -3.079 0.970 -0.732
H -0.011 1.330 0.938
C -3.955 2.113 -1.175
H -1.695 0.817 -2.310
H -4.989 1.913 -0.910
O -3.500 0.078 -0.029
H 0.405 -0.435 -2.354
H -3.624 3.029 -0.685
C -1.648 0.993 -1.229
C 1.519 -1.158 -0.658
H -1.409 0.387 1.445
H -0.020 -1.661 1.581